Relaxed molecules, computed positions (Å). Atoms in the order of the SMILES, hydrogens last

Positions:
C1 2.919 1.610 -0.279
C2 1.622 1.043 -0.783
O3 0.787 1.724 -1.336
C4 1.409 -0.445 -0.581
C5 -0.062 -0.787 -0.463
C6 -0.647 -0.203 0.810
O7 0.066 0.386 1.605
C8 -2.078 -0.359 1.082
C9 -2.923 -0.978 0.246
O10 -4.244 -1.147 0.440
H11 2.894 1.594 0.811
H12 3.758 0.990 -0.596
H13 3.046 2.628 -0.631
H14 1.846 -0.950 -1.447
H15 1.961 -0.774 0.299
H16 -0.212 -1.868 -0.457
H17 -0.605 -0.382 -1.318
H18 -2.430 0.072 2.012
H19 -2.608 -1.413 -0.691
H20 -4.497 -0.742 1.275

Bonds of each atom but hydrogen, with their lengths:
C1: C2 1.503, H11 1.090, H12 1.090, H13 1.085
C2: C1 1.503, O3 1.211, C4 1.517
O3: C2 1.211
C4: C2 1.517, C5 1.515, H14 1.094, H15 1.090
C5: C4 1.515, C6 1.518, H16 1.091, H17 1.091
C6: C5 1.518, O7 1.220, C8 1.465
O7: C6 1.220
C8: C6 1.465, C9 1.340, H18 1.084
C9: C8 1.340, O10 1.346, H19 1.080
O10: C9 1.346, H20 0.962

Double bonds: C2=O3, C6=O7, C8=C9

SMILES: CC(=O)CCC(=O)/C=C/O

Positions:
C1 3.347 0.153 1.225
S2 2.908 0.921 -0.304
O3 3.570 0.213 -1.358
O4 3.075 2.335 -0.147
C5 1.176 0.592 -0.438
C6 0.269 1.467 0.152
C7 -1.091 1.207 0.057
C8 -1.499 0.074 -0.631
O9 -2.868 -0.173 -0.798
S10 -3.672 -0.795 0.417
O11 -5.014 -0.815 -0.018
O12 -3.250 -0.197 1.621
O13 -3.119 -2.270 0.452
C14 -0.608 -0.796 -1.236
C15 0.752 -0.533 -1.138
H16 4.415 0.325 1.348
H17 2.790 0.620 2.031
H18 3.136 -0.911 1.161
H19 0.630 2.351 0.659
H20 -1.823 1.860 0.503
H21 -3.632 -2.801 -0.169
H22 -0.978 -1.652 -1.779
H23 1.481 -1.174 -1.612

Bonds of each atom but hydrogen, with their lengths:
C1: S2 1.766, H16 1.089, H17 1.085, H18 1.087
S2: C1 1.766, O3 1.432, O4 1.432, C5 1.768
O3: S2 1.432
O4: S2 1.432
C5: S2 1.768, C6 1.392, C15 1.391
C6: C5 1.392, C7 1.388, H19 1.081
C7: C6 1.388, C8 1.387, H20 1.078
C8: C7 1.387, O9 1.401, C14 1.384
O9: C8 1.401, S10 1.584
S10: O9 1.584, O11 1.411, O12 1.409, O13 1.576
O11: S10 1.411
O12: S10 1.409
O13: S10 1.576, H21 0.965
C14: C8 1.384, C15 1.389, H22 1.079
C15: C5 1.391, C14 1.389, H23 1.080

Double bonds: S2=O3, S2=O4, S10=O11, S10=O12
Aromatic bonds: C5:C6, C5:C15, C6:C7, C7:C8, C8:C14, C14:C15

SMILES: CS(=O)(=O)c1ccc(OS(=O)(=O)O)cc1

Positions:
C1 -1.901 -1.281 0.512
O2 -0.578 -1.285 1.034
Si3 0.691 -0.702 0.232
O4 0.407 0.934 0.050
C5 1.154 1.844 -0.562
F6 1.424 1.508 -1.830
F7 0.525 3.009 -0.579
F8 2.329 2.021 0.048
H9 -2.310 -0.273 0.522
H10 -2.509 -1.922 1.143
H11 -1.919 -1.666 -0.509
H12 0.804 -1.276 -1.116
H13 1.882 -0.911 1.053

Bonds of each atom but hydrogen, with their lengths:
C1: O2 1.422, H9 1.088, H10 1.086, H11 1.091
O2: C1 1.422, Si3 1.610
Si3: O2 1.610, O4 1.670, H12 1.469, H13 1.462
O4: Si3 1.670, C5 1.327
C5: O4 1.327, F6 1.339, F7 1.324, F8 1.336
F6: C5 1.339
F7: C5 1.324
F8: C5 1.336

SMILES: CO[SiH2]OC(F)(F)F